Electron affinities of radicals, computed (gas phase, 298.15 K, from a machine-learned potential, ±1.9 kJ/mol):

radical: anion, electron affinity (kJ/mol)
[O]C(O)(O)Cc1ccncc1: [O-]C(O)(O)Cc1ccncc1, 335.7
OC(O)([S])CBr: OC(O)([S-])CBr, 299.1
OC(O)([S])COC(F)(F)F: OC(O)([S-])COC(F)(F)F, 302.4
[O]C(O)CC1CC1: [O-]C(O)CC1CC1, 233.3
[O]C(O)CC1CCC1: [O-]C(O)CC1CCC1, 234.2
[O]C(O)CC1CO1: [O-]C(O)CC1CO1, 254.6